Computed conformers (isolated molecules, atoms numbered as in the SMILES, hydrogens last, from a machine-learned potential, ±0.4 kJ/mol):

C=CCCC(C)=N:

conformer: shape | ΔE (kJ/mol)
1: C1-C2-C3-C4 -1°; C2-C3-C4-C5 -179°; C3-C4-C5-C6 180° | 0.00
2: C1-C2-C3-C4 124°; C2-C3-C4-C5 -57°; C3-C4-C5-C6 -56° | 1.03
3: C1-C2-C3-C4 120°; C2-C3-C4-C5 179°; C3-C4-C5-C6 79° | 2.62
4: C1-C2-C3-C4 -115°; C2-C3-C4-C5 -176°; C3-C4-C5-C6 82° | 3.31
5: C1-C2-C3-C4 116°; C2-C3-C4-C5 178°; C3-C4-C5-C6 -78° | 3.41

CC#CC(=N)CB(O)O:

1: C3-C4-C6-B7 -180°; C4-C6-B7-O8 -1°; C6-B7-O8-H16 1°; C6-B7-O9-H17 -180°; hydrogen bond O8-H···N5 1.86 Å | 0.00
2: C3-C4-C6-B7 -179°; C4-C6-B7-O8 -1°; C6-B7-O8-H16 0°; C6-B7-O9-H17 0°; hydrogen bond O8-H···N5 1.86 Å | 13.23
3: C3-C4-C6-B7 -72°; C4-C6-B7-O8 168°; C6-B7-O8-H16 177°; C6-B7-O9-H17 -179° | 37.64
4: C3-C4-C6-B7 73°; C4-C6-B7-O8 8°; C6-B7-O8-H16 179°; C6-B7-O9-H17 -178° | 37.68

CC#CC(=N)CC(C)(C)C:

1: C3-C4-C6-C7 -87°; C4-C6-C7-C8 59° | 0.00
2: C3-C4-C6-C7 -87°; C4-C6-C7-C8 -63° | 0.06

CC#CC(=N)CS(C)(=O)=O:

1: C3-C4-C6-S7 88°; C4-C6-S7-C8 69° | 0.00
2: C3-C4-C6-S7 -67°; C4-C6-S7-C8 81° | 8.67
3: C3-C4-C6-S7 -118°; C4-C6-S7-C8 56° | 9.91
4: C3-C4-C6-S7 -60°; C4-C6-S7-C8 -163° | 11.21
5: C3-C4-C6-S7 -69°; C4-C6-S7-C8 -49° | 16.09

CC#CC(=N)Cc1cccs1:

1: C3-C4-C6-C7 -58°; C4-C6-C7-C8 109° | 0.00
2: C3-C4-C6-C7 -59°; C4-C6-C7-C8 112° | 0.06
3: C3-C4-C6-C7 -62°; C4-C6-C7-C8 -77° | 0.31
4: C3-C4-C6-C7 -61°; C4-C6-C7-C8 -68° | 0.56
5: C3-C4-C6-C7 59°; C4-C6-C7-C8 -113° | 9.33

CC#CCC(=N)C#N:

conformer: shape; ΔE (kJ/mol)
1: C3-C4-C5-N6 125°; 0.00
2: C3-C4-C5-N6 69°; 12.03